Computed bond lengths and angles (isolated molecules, atoms numbered as in the SMILES, hydrogens last)

CN(CN)[C@H]1C[C@@H](S(C)(=O)=O)C[C@H]1B(O)O:

| bond | length (Å) |
| --- | --- |
| C1-N2 | 1.460 |
| N2-C3 | 1.461 |
| C3-N4 | 1.450 |
| N2-C5 | 1.466 |
| C5-C6 | 1.531 |
| C6-C7 | 1.539 |
| C7-S8 | 1.780 |
| S8-C9 | 1.768 |
| S8=O10 | 1.436 |
| S8=O11 | 1.436 |
| C7-C12 | 1.544 |
| C12-C13 | 1.539 |
| C13-B14 | 1.597 |
| B14-O15 | 1.364 |
| B14-O16 | 1.355 |
| C13-C5 | 1.540 |

| angle | value (degrees) |
| --- | --- |
| C1-N2-C3 | 109.9 |
| C1-N2-C5 | 111.8 |
| C3-N2-C5 | 110.9 |
| N2-C3-N4 | 109.4 |
| N2-C5-C6 | 111.9 |
| N2-C5-C13 | 114.5 |
| C6-C5-C13 | 102.8 |
| C5-C6-C7 | 104.4 |
| C6-C7-S8 | 107.9 |
| C6-C7-C12 | 106.6 |
| S8-C7-C12 | 113.5 |
| C7-S8-C9 | 104.4 |
| C7-S8-O10 | 108.2 |
| C7-S8-O11 | 107.7 |

CN(CN)C1CCCCC1:

| bond | length (Å) |
| --- | --- |
| C1-N2 | 1.455 |
| N2-C3 | 1.460 |
| C3-N4 | 1.457 |
| N2-C5 | 1.466 |
| C5-C6 | 1.529 |
| C6-C7 | 1.525 |
| C7-C8 | 1.521 |
| C8-C9 | 1.522 |
| C9-C10 | 1.526 |
| C10-C5 | 1.528 |

| angle | value (degrees) |
| --- | --- |
| C1-N2-C3 | 110.4 |
| C1-N2-C5 | 111.9 |
| C3-N2-C5 | 114.2 |
| N2-C3-N4 | 118.8 |
| N2-C5-C6 | 110.5 |
| N2-C5-C10 | 111.4 |
| C6-C5-C10 | 109.6 |
| C5-C6-C7 | 112.2 |
| C6-C7-C8 | 111.3 |
| C7-C8-C9 | 109.9 |
| C8-C9-C10 | 111.7 |
| C9-C10-C5 | 112.3 |